## Conformers (calculated, isolated molecules, atoms numbered as in the SMILES, hydrogens last, from a machine-learned potential, ±0.004 eV)

### C#C[C@@H](c1cc(Br)cc(C(=O)O)c1)C(F)(F)F

conformer,shape,energy above the lowest (eV)
1,C2-C3-C4-C5 36°; C8-C9-C10-O11 -178°; C9-C10-O12-H22 180°; C2-C3-C14-F15 58°,0.000
2,C2-C3-C4-C5 36°; C8-C9-C10-O11 2°; C9-C10-O12-H22 -180°; C2-C3-C14-F15 177°,0.005
3,C2-C3-C4-C5 -147°; C8-C9-C10-O11 0°; C9-C10-O12-H22 180°; C2-C3-C14-F15 177°,0.010
4,C2-C3-C4-C5 -148°; C8-C9-C10-O11 -180°; C9-C10-O12-H22 -180°; C2-C3-C14-F15 57°,0.011
5,C2-C3-C4-C5 37°; C8-C9-C10-O11 -157°; C9-C10-O12-H22 8°; C2-C3-C14-F15 57°,0.277

### C#C[C@@H](c1cc(SC)nnn1)[C@@](O)(/C=N/O)O[C@H](C)OC(F)(F)F

conformer,shape,energy above the lowest (eV)
1,C2-C3-C4-C5 31°; C5-C6-S7-C8 180°; C2-C3-C12-O13 54°; C3-C12-O13-H31 124°; C3-C12-C14-N15 -113°; hydrogen bond O13-H···N15 1.99 Å,0.000
2,C2-C3-C4-C5 -102°; C5-C6-S7-C8 -180°; C2-C3-C12-O13 -56°; C3-C12-O13-H31 -44°; C3-C12-C14-N15 25°; hydrogen bond O13-H···N11 1.90 Å,0.041
3,C2-C3-C4-C5 -134°; C5-C6-S7-C8 180°; C2-C3-C12-O13 177°; C3-C12-O13-H31 127°; C3-C12-C14-N15 -119°; hydrogen bond O13-H···N15 1.98 Å,0.042
4,C2-C3-C4-C5 31°; C5-C6-S7-C8 179°; C2-C3-C12-O13 52°; C3-C12-O13-H31 122°; C3-C12-C14-N15 -119°; hydrogen bond O13-H···N15 1.97 Å,0.052
5,C2-C3-C4-C5 45°; C5-C6-S7-C8 179°; C2-C3-C12-O13 56°; C3-C12-O13-H31 -49°; C3-C12-C14-N15 86°,0.157

### C#C[C@@H](c1cc(SC)nnn1)[C@](O)(/C=N/O)O[C@@H](C)OC(F)(F)F

conformer,shape,energy above the lowest (eV)
1,C2-C3-C4-C5 33°; C5-C6-S7-C8 179°; C2-C3-C12-O13 -57°; C3-C12-O13-H31 -128°; C3-C12-C14-N15 117°; hydrogen bond O13-H···N15 2.00 Å,0.000
2,C2-C3-C4-C5 47°; C5-C6-S7-C8 -179°; C2-C3-C12-O13 -178°; C3-C12-O13-H31 -120°; C3-C12-C14-N15 112°; hydrogen bond O13-H···N15 2.02 Å,0.029
3,C2-C3-C4-C5 -121°; C5-C6-S7-C8 -178°; C2-C3-C12-O13 70°; C3-C12-O13-H31 -123°; C3-C12-C14-N15 117°; hydrogen bond O13-H···N15 1.97 Å,0.062
4,C2-C3-C4-C5 5°; C5-C6-S7-C8 179°; C2-C3-C12-O13 166°; C3-C12-O13-H31 41°; C3-C12-C14-N15 -109°; hydrogen bond O13-H···N11 1.89 Å,0.084
5,C2-C3-C4-C5 -156°; C5-C6-S7-C8 179°; C2-C3-C12-O13 174°; C3-C12-O13-H31 -125°; C3-C12-C14-N15 123°; hydrogen bond O13-H···N15 1.98 Å,0.225

### C#C[C@@](c1ccon1)([C@@H](O)F)n1cncn1

conformer,shape,energy above the lowest (eV)
1,C2-C3-C4-C5 178°; C2-C3-C9-O10 55°; C3-C9-O10-H21 46°; C2-C3-N12-C13 100°; hydrogen bond O10-H···N16 1.91 Å,0.000
2,C2-C3-C4-C5 -7°; C2-C3-C9-O10 176°; C3-C9-O10-H21 49°; C2-C3-N12-C13 127°; hydrogen bond O10-H···N8 2.00 Å,0.021
3,C2-C3-C4-C5 -58°; C2-C3-C9-O10 50°; C3-C9-O10-H21 42°; C2-C3-N12-C13 136°; hydrogen bond O10-H···N16 2.02 Å,0.057
4,C2-C3-C4-C5 69°; C2-C3-C9-O10 -171°; C3-C9-O10-H21 -55°; C2-C3-N12-C13 31°; hydrogen bond O10-H···N16 1.93 Å,0.061
5,C2-C3-C4-C5 -76°; C2-C3-C9-O10 -56°; C3-C9-O10-H21 -67°; C2-C3-N12-C13 -17°; hydrogen bond O10-H···N8 2.04 Å,0.068

### C#C[C@@](c1ccon1)([C@H](O)F)n1cncn1

conformer,shape,energy above the lowest (eV)
1,C2-C3-C4-C5 -143°; C2-C3-C9-O10 -176°; C3-C9-O10-H21 -48°; C2-C3-N12-C13 11°; hydrogen bond O10-H···N16 1.93 Å,0.000
2,C2-C3-C4-C5 -73°; C2-C3-C9-O10 -63°; C3-C9-O10-H21 -56°; C2-C3-N12-C13 153°; hydrogen bond O10-H···N8 1.99 Å,0.124
3,C2-C3-C4-C5 17°; C2-C3-C9-O10 51°; C3-C9-O10-H21 52°; C2-C3-N12-C13 93°; hydrogen bond O10-H···N16 1.93 Å,0.161
4,C2-C3-C4-C5 -51°; C2-C3-C9-O10 178°; C3-C9-O10-H21 68°; C2-C3-N12-C13 -122°; hydrogen bond O10-H···N8 2.02 Å,0.177

### C#C[C@@H](c1cncc(O)c1)c1ncsn1

conformer,shape,energy above the lowest (eV)
1,C2-C3-C4-C5 -138°; C7-C8-O9-H20 -180°; C2-C3-C11-N12 -59°,0.000
2,C2-C3-C4-C5 -141°; C7-C8-O9-H20 1°; C2-C3-C11-N12 -58°,0.003
3,C2-C3-C4-C5 -142°; C7-C8-O9-H20 1°; C2-C3-C11-N12 152°,0.027
4,C2-C3-C4-C5 37°; C7-C8-O9-H20 0°; C2-C3-C11-N12 -59°,0.029
5,C2-C3-C4-C5 16°; C7-C8-O9-H20 180°; C2-C3-C11-N12 -53°,0.043